Conformers (computed, gas phase, atoms numbered as in the SMILES, hydrogens last, ±0.004 eV)

C[C@@H](c1ccccc1)S(C)(=O)=O

conformer: shape | relative energy (eV)
1: C1-C2-C3-C4 55°; C1-C2-S9-C10 -176° | 0.000
2: C1-C2-C3-C4 -161°; C1-C2-S9-C10 -76° | 0.046
3: C1-C2-C3-C4 49°; C1-C2-S9-C10 62° | 0.094

CCO[C@@]1(C(F)F)C[C@@H](B(O)O)C[C@H]1C(F)(F)F

1: C1-C2-O3-C4 -170°; C2-O3-C4-C5 -61°; O3-C4-C5-F6 79°; C8-C9-B10-O11 152°; C9-B10-O11-H28 -4° | 0.000
2: C1-C2-O3-C4 166°; C2-O3-C4-C5 -86°; O3-C4-C5-F6 -168°; C8-C9-B10-O11 -163°; C9-B10-O11-H28 3° | 0.043
3: C1-C2-O3-C4 -175°; C2-O3-C4-C5 -52°; O3-C4-C5-F6 -163°; C8-C9-B10-O11 -117°; C9-B10-O11-H28 -2°; hydrogen bond O12-H···O3 2.00 Å | 0.047
4: C1-C2-O3-C4 -156°; C2-O3-C4-C5 -69°; O3-C4-C5-F6 67°; C8-C9-B10-O11 65°; C9-B10-O11-H28 -180° | 0.053
5: C1-C2-O3-C4 -171°; C2-O3-C4-C5 -59°; O3-C4-C5-F6 -164°; C8-C9-B10-O11 150°; C9-B10-O11-H28 177° | 0.107

CCO[C@@]1(C(F)F)C[C@H](B(O)O)C[C@@H]1C(F)(F)F

1: C1-C2-O3-C4 -170°; C2-O3-C4-C5 -60°; O3-C4-C5-F6 76°; C8-C9-B10-O11 39°; C9-B10-O11-H28 -2° | 0.000
2: C1-C2-O3-C4 164°; C2-O3-C4-C5 56°; O3-C4-C5-F6 51°; C8-C9-B10-O11 111°; C9-B10-O11-H28 1° | 0.098
3: C1-C2-O3-C4 -174°; C2-O3-C4-C5 -63°; O3-C4-C5-F6 -34°; C8-C9-B10-O11 -107°; C9-B10-O11-H28 178° | 0.152
4: C1-C2-O3-C4 -167°; C2-O3-C4-C5 -57°; O3-C4-C5-F6 -51°; C8-C9-B10-O11 -155°; C9-B10-O11-H28 -179° | 0.190
5: C1-C2-O3-C4 -168°; C2-O3-C4-C5 -61°; O3-C4-C5-F6 -62°; C8-C9-B10-O11 27°; C9-B10-O11-H28 179° | 0.201

O=S(=O)(c1ccccn1)[C@@H]1CCCc2ccccc21

1: O1-S2-C4-C5 120°; O1-S2-C10-C11 -52° | 0.000
2: O1-S2-C4-C5 16°; O1-S2-C10-C11 53° | 0.023
3: O1-S2-C4-C5 -4°; O1-S2-C10-C11 -148° | 0.026
4: O1-S2-C4-C5 124°; O1-S2-C10-C11 -61° | 0.027
5: O1-S2-C4-C5 1°; O1-S2-C10-C11 -162° | 0.028